Calculated bond dissociation enthalpies (gas phase, 298.15 K, some bonds left out, from a machine-learned potential, ±3 kJ/mol):

CN(C)CC(OC1CCc2nsnc2O1)OC(F)(F)F:

| bond | radicals formed | bond dissociation enthalpy (kJ/mol) |
| --- | --- | --- |
| C-N | methyl radical ([CH3]) + C[N]CC(OC1CCc2nsnc2O1)OC(F)(F)F | 330.6 |
| C-N | C[N]C + [CH2]C(OC1CCc2nsnc2O1)OC(F)(F)F | 339.8 |
| C-C | [CH2]N(C)C + FC(F)(F)O[CH]OC1CCc2nsnc2O1 | 357.7 |
| C-O | CN(C)C[CH]OC(F)(F)F + [O]C1CCc2nsnc2O1 | 391.3 |
| C-O | CN(C)CC([O])OC(F)(F)F + [CH]1CCc2nsnc2O1 | 357.4 |
| C-O | CN(C)C[CH]OC1CCc2nsnc2O1 + [O]C(F)(F)F | 420.6 |
| C-O | CN(C)CC([O])OC1CCc2nsnc2O1 + F[C](F)F | 415.5 |
| C-F | CN(C)CC(O[C](F)F)OC1CCc2nsnc2O1 + fluorine atom ([F]) | 538.2 |
| C-H | [CH2]N(C)CC(OC1CCc2nsnc2O1)OC(F)(F)F + hydrogen atom ([H]) | 395.6 |
| C-H | CN(C)[CH]C(OC1CCc2nsnc2O1)OC(F)(F)F + hydrogen atom ([H]) | 383.5 |
| C-H | CN(C)C[C](OC1CCc2nsnc2O1)OC(F)(F)F + hydrogen atom ([H]) | 415.6 |
| C-H | CN(C)CC(O[C]1CCc2nsnc2O1)OC(F)(F)F + hydrogen atom ([H]) | 415.6 |
| C-H | CN(C)CC(OC1[CH]Cc2nsnc2O1)OC(F)(F)F + hydrogen atom ([H]) | 425.3 |
| C-H | CN(C)CC(OC1C[CH]c2nsnc2O1)OC(F)(F)F + hydrogen atom ([H]) | 368.8 |

CN(C)CC1CC(C)(C(N)=O)CCC1O:

| bond | radicals formed | bond dissociation enthalpy (kJ/mol) |
| --- | --- | --- |
| C-N | methyl radical ([CH3]) + C[N]CC1CC(C)(C(N)=O)CCC1O | 331.3 |
| C-N | C[N]C + [CH2]C1CC(C)(C(N)=O)CCC1O | 347.5 |
| C-C | [CH2]N(C)C + CC1(C(N)=O)C[CH]C(O)CC1 | 357.9 |
| C-C | CN(C)CC1C[C](C(N)=O)CCC1O + methyl radical ([CH3]) | 344.8 |
| C-C | C[C]1CCC(O)C(CN(C)C)C1 + N[C]=O | 354.0 |
| C-N | CN(C)CC1CC(C)([C]=O)CCC1O + amino radical ([NH2]) | 408.3 |
| C-O | CN(C)CC1[CH]CCC(C)(C(N)=O)C1 + hydroxyl radical ([OH]) | 420.2 |
| C-H | [CH2]N(C)CC1CC(C)(C(N)=O)CCC1O + hydrogen atom ([H]) | 396.9 |
| C-H | CN(C)[CH]C1CC(C)(C(N)=O)CCC1O + hydrogen atom ([H]) | 392.7 |
| C-H | CN(C)C[C]1CC(C)(C(N)=O)CCC1O + hydrogen atom ([H]) | 409.3 |
| C-H | CN(C)CC1[CH]C(C)(C(N)=O)CCC1O + hydrogen atom ([H]) | 413.0 |
| C-H | [CH2]C1(C(N)=O)CCC(O)C(CN(C)C)C1 + hydrogen atom ([H]) | 425.2 |
| N-H | CN(C)CC1CC(C)(C([NH])=O)CCC1O + hydrogen atom ([H]) | 464.3 |
| C-H | CN(C)CC1CC(C)(C(N)=O)[CH]CC1O + hydrogen atom ([H]) | 408.7 |
| C-H | CN(C)CC1CC(C)(C(N)=O)C[CH]C1O + hydrogen atom ([H]) | 414.3 |
| C-H | CN(C)CC1CC(C)(C(N)=O)CC[C]1O + hydrogen atom ([H]) | 387.0 |
| O-H | CN(C)CC1CC(C)(C(N)=O)CCC1[O] + hydrogen atom ([H]) | 456.2 |

CN(C)COC(=O)C1C(Cl)(Cl)CCC1(N)S(=O)(=O)c1cnccn1:

| bond | radicals formed | bond dissociation enthalpy (kJ/mol) |
| --- | --- | --- |
| C-N | methyl radical ([CH3]) + C[N]COC(=O)C1C(Cl)(Cl)CCC1(N)S(=O)(=O)c1cnccn1 | 348.9 |
| C-N | C[N]C + [CH2]OC(=O)C1C(Cl)(Cl)CCC1(N)S(=O)(=O)c1cnccn1 | 360.5 |
| C-O | [CH2]N(C)C + NC1(S(=O)(=O)c2cnccn2)CCC(Cl)(Cl)C1C([O])=O | 374.8 |
| C-O | CN(C)C[O] + NC1(S(=O)(=O)c2cnccn2)CCC(Cl)(Cl)C1[C]=O | 425.7 |
| C-C | CN(C)CO[C]=O + NC1(S(=O)(=O)c2cnccn2)[CH]C(Cl)(Cl)CC1 | 368.1 |
| C-Cl | CN(C)COC(=O)C1[C](Cl)CCC1(N)S(=O)(=O)c1cnccn1 + chlorine atom ([Cl]) | 324.7 |
| C-N | CN(C)COC(=O)C1[C](S(=O)(=O)c2cnccn2)CCC1(Cl)Cl + amino radical ([NH2]) | 361.8 |
| C-S | CN(C)COC(=O)C1[C](N)CCC1(Cl)Cl + O=[S](=O)c1cnccn1 | 275.9 |
| C-S | CN(C)COC(=O)C1C(Cl)(Cl)CCC1(N)[S](=O)=O + [c]1cnccn1 | 293.2 |
| C-H | [CH2]N(C)COC(=O)C1C(Cl)(Cl)CCC1(N)S(=O)(=O)c1cnccn1 + hydrogen atom ([H]) | 396.0 |
| C-H | CN(C)[CH]OC(=O)C1C(Cl)(Cl)CCC1(N)S(=O)(=O)c1cnccn1 + hydrogen atom ([H]) | 417.6 |
| C-H | CN(C)COC(=O)[C]1C(Cl)(Cl)CCC1(N)S(=O)(=O)c1cnccn1 + hydrogen atom ([H]) | 382.4 |
| C-H | CN(C)COC(=O)C1C(Cl)(Cl)[CH]CC1(N)S(=O)(=O)c1cnccn1 + hydrogen atom ([H]) | 410.6 |
| C-H | CN(C)COC(=O)C1C(Cl)(Cl)C[CH]C1(N)S(=O)(=O)c1cnccn1 + hydrogen atom ([H]) | 415.7 |
| N-H | CN(C)COC(=O)C1C(Cl)(Cl)CCC1([NH])S(=O)(=O)c1cnccn1 + hydrogen atom ([H]) | 438.4 |
| C-H | CN(C)COC(=O)C1C(Cl)(Cl)CCC1(N)S(=O)(=O)c1[c]nccn1 + hydrogen atom ([H]) | 458.7 |
| C-H | CN(C)COC(=O)C1C(Cl)(Cl)CCC1(N)S(=O)(=O)c1cn[c]cn1 + hydrogen atom ([H]) | 451.6 |
| C-H | CN(C)COC(=O)C1C(Cl)(Cl)CCC1(N)S(=O)(=O)c1cnc[c]n1 + hydrogen atom ([H]) | 454.2 |

CN(C)COC(COC(F)(F)F)c1nnon1:

| bond | radicals formed | bond dissociation enthalpy (kJ/mol) |
| --- | --- | --- |
| C-N | methyl radical ([CH3]) + C[N]COC(COC(F)(F)F)c1nnon1 | 337.3 |
| C-N | C[N]C + [CH2]OC(COC(F)(F)F)c1nnon1 | 344.7 |
| C-O | [CH2]N(C)C + [O]C(COC(F)(F)F)c1nnon1 | 359.9 |
| C-O | CN(C)C[O] + FC(F)(F)OC[CH]c1nnon1 | 318.7 |
| C-C | CN(C)CO[CH]c1nnon1 + [CH2]OC(F)(F)F | 323.0 |
| C-O | [CH2]C(OCN(C)C)c1nnon1 + [O]C(F)(F)F | 411.2 |
| C-O | CN(C)COC(C[O])c1nnon1 + F[C](F)F | 436.1 |
| C-F | CN(C)COC(CO[C](F)F)c1nnon1 + fluorine atom ([F]) | 536.2 |
| C-C | CN(C)CO[CH]COC(F)(F)F + [c]1nnon1 | 451.1 |
| C-H | [CH2]N(C)COC(COC(F)(F)F)c1nnon1 + hydrogen atom ([H]) | 394.0 |
| C-H | CN(C)[CH]OC(COC(F)(F)F)c1nnon1 + hydrogen atom ([H]) | 394.1 |
| C-H | CN(C)CO[C](COC(F)(F)F)c1nnon1 + hydrogen atom ([H]) | 359.2 |
| C-H | CN(C)COC([CH]OC(F)(F)F)c1nnon1 + hydrogen atom ([H]) | 417.9 |

CN(C)COc1cc(NOC(F)F)c(F)[nH]1:

| bond | radicals formed | bond dissociation enthalpy (kJ/mol) |
| --- | --- | --- |
| C-N | methyl radical ([CH3]) + C[N]COc1cc(NOC(F)F)c(F)[nH]1 | 334.9 |
| C-N | C[N]C + [CH2]Oc1cc(NOC(F)F)c(F)[nH]1 | 349.4 |
| C-O | [CH2]N(C)C + [O]c1cc(NOC(F)F)c(F)[nH]1 | 185.2 |
| C-O | CN(C)C[O] + Fc1[nH][c]cc1NOC(F)F | 448.3 |
| C-N | CN(C)COc1c[c]c(F)[nH]1 + [NH]OC(F)F | 388.2 |
| N-O | CN(C)COc1cc([NH])c(F)[nH]1 + [O]C(F)F | 178.9 |
| C-O | CN(C)COc1cc(N[O])c(F)[nH]1 + F[CH]F | 285.1 |
| C-F | CN(C)COc1cc(NOC(F)F)[c][nH]1 + fluorine atom ([F]) | 510.9 |
| C-H | [CH2]N(C)COc1cc(NOC(F)F)c(F)[nH]1 + hydrogen atom ([H]) | 393.6 |
| C-H | CN(C)[CH]Oc1cc(NOC(F)F)c(F)[nH]1 + hydrogen atom ([H]) | 402.5 |
| C-H | CN(C)COc1[c]c(NOC(F)F)c(F)[nH]1 + hydrogen atom ([H]) | 508.8 |
| N-H | CN(C)COc1cc([N]OC(F)F)c(F)[nH]1 + hydrogen atom ([H]) | 305.0 |
| C-H | CN(C)COc1cc(NO[C](F)F)c(F)[nH]1 + hydrogen atom ([H]) | 436.3 |
| N-H | CN(C)COC1=CC(NOC(F)F)=C(F)[N]1 + hydrogen atom ([H]) | 298.8 |

CN(C)C[Si](C)(C)C1CCCCNC1:

| bond | radicals formed | bond dissociation enthalpy (kJ/mol) |
| --- | --- | --- |
| C-N | methyl radical ([CH3]) + C[N]C[Si](C)(C)C1CCCCNC1 | 315.4 |
| C-N | C[N]C + [CH2][Si](C)(C)C1CCCCNC1 | 309.8 |
| C-Si | [CH2]N(C)C + C[Si](C)C1CCCCNC1 | 331.6 |
| C-Si | CN(C)C[Si](C)C1CCCCNC1 + methyl radical ([CH3]) | 386.9 |
| C-Si | CN(C)C[Si](C)C + [CH]1CCCCNC1 | 352.4 |
| C-H | [CH2]N(C)C[Si](C)(C)C1CCCCNC1 + hydrogen atom ([H]) | 385.0 |
| C-H | CN(C)[CH][Si](C)(C)C1CCCCNC1 + hydrogen atom ([H]) | 359.0 |
| C-H | [CH2][Si](C)(CN(C)C)C1CCCCNC1 + hydrogen atom ([H]) | 422.0 |
| C-H | CN(C)C[Si](C)(C)[C]1CCCCNC1 + hydrogen atom ([H]) | 378.3 |
| C-H | CN(C)C[Si](C)(C)C1[CH]CCCNC1 + hydrogen atom ([H]) | 397.4 |
| C-H | CN(C)C[Si](C)(C)C1C[CH]CCNC1 + hydrogen atom ([H]) | 409.8 |
| C-H | CN(C)C[Si](C)(C)C1CC[CH]CNC1 + hydrogen atom ([H]) | 409.0 |
| C-H | CN(C)C[Si](C)(C)C1CCC[CH]NC1 + hydrogen atom ([H]) | 377.3 |
| N-H | CN(C)C[Si](C)(C)C1CCCC[N]C1 + hydrogen atom ([H]) | 388.0 |
| C-H | CN(C)C[Si](C)(C)C1[CH]NCCCC1 + hydrogen atom ([H]) | 371.8 |

CN(C)C[Si](C)(C)c1ccc(C=CNC(=O)C2CCSC2)cc1:

| bond | radicals formed | bond dissociation enthalpy (kJ/mol) |
| --- | --- | --- |
| C-N | methyl radical ([CH3]) + C[N]C[Si](C)(C)c1ccc(C=CNC(=O)C2CCSC2)cc1 | 310.2 |
| C-N | C[N]C + [CH2][Si](C)(C)c1ccc(C=CNC(=O)C2CCSC2)cc1 | 314.4 |
| C-Si | [CH2]N(C)C + C[Si](C)c1ccc(C=CNC(=O)C2CCSC2)cc1 | 329.2 |
| C-Si | CN(C)C[Si](C)c1ccc(C=CNC(=O)C2CCSC2)cc1 + methyl radical ([CH3]) | 383.2 |
| C-Si | CN(C)C[Si](C)C + O=C(NC=Cc1cc[c]cc1)C1CCSC1 | 435.7 |
| C-C | CN(C)C[Si](C)(C)c1cc[c]cc1 + [CH]=CNC(=O)C1CCSC1 | 496.8 |
| C-N | [CH]=Cc1ccc([Si](C)(C)CN(C)C)cc1 + [NH]C(=O)C1CCSC1 | 473.7 |
| C-N | CN(C)C[Si](C)(C)c1ccc(C=C[NH])cc1 + O=[C]C1CCSC1 | 335.8 |
| C-C | CN(C)C[Si](C)(C)c1ccc(C=CN[C]=O)cc1 + [CH]1CCSC1 | 371.1 |
| C-H | [CH2]N(C)C[Si](C)(C)c1ccc(C=CNC(=O)C2CCSC2)cc1 + hydrogen atom ([H]) | 386.9 |
| C-H | CN(C)[CH][Si](C)(C)c1ccc(C=CNC(=O)C2CCSC2)cc1 + hydrogen atom ([H]) | 355.1 |
| C-H | [CH2][Si](C)(CN(C)C)c1ccc(C=CNC(=O)C2CCSC2)cc1 + hydrogen atom ([H]) | 423.9 |
| C-H | CN(C)C[Si](C)(C)c1[c]cc(C=CNC(=O)C2CCSC2)cc1 + hydrogen atom ([H]) | 463.7 |
| C-H | CN(C)C[Si](C)(C)c1c[c]c(C=CNC(=O)C2CCSC2)cc1 + hydrogen atom ([H]) | 470.4 |
| C-H | CN(C)C[Si](C)(C)c1ccc([C]=CNC(=O)C2CCSC2)cc1 + hydrogen atom ([H]) | 446.3 |
| C-H | CN(C)C[Si](C)(C)c1ccc(C=[C]NC(=O)C2CCSC2)cc1 + hydrogen atom ([H]) | 465.2 |
| N-H | CN(C)C[Si](C)(C)c1ccc(C=C[N]C(=O)C2CCSC2)cc1 + hydrogen atom ([H]) | 379.2 |
| C-H | CN(C)C[Si](C)(C)c1ccc(C=CNC(=O)[C]2CCSC2)cc1 + hydrogen atom ([H]) | 387.6 |
| C-H | CN(C)C[Si](C)(C)c1ccc(C=CNC(=O)C2[CH]CSC2)cc1 + hydrogen atom ([H]) | 408.5 |
| C-H | CN(C)C[Si](C)(C)c1ccc(C=CNC(=O)C2C[CH]SC2)cc1 + hydrogen atom ([H]) | 389.4 |
| C-H | CN(C)C[Si](C)(C)c1ccc(C=CNC(=O)C2[CH]SCC2)cc1 + hydrogen atom ([H]) | 375.3 |

CN(C)C[Si](C)(C)c1nnns1:

| bond | radicals formed | bond dissociation enthalpy (kJ/mol) |
| --- | --- | --- |
| C-N | methyl radical ([CH3]) + C[N]C[Si](C)(C)c1nnns1 | 314.7 |
| C-N | C[N]C + [CH2][Si](C)(C)c1nnns1 | 316.7 |
| C-Si | [CH2]N(C)C + C[Si](C)c1nnns1 | 336.4 |
| C-Si | CN(C)C[Si](C)c1nnns1 + methyl radical ([CH3]) | 380.8 |
| C-Si | CN(C)C[Si](C)C + [c]1nnns1 | 473.9 |
| C-H | [CH2]N(C)C[Si](C)(C)c1nnns1 + hydrogen atom ([H]) | 388.2 |
| C-H | CN(C)[CH][Si](C)(C)c1nnns1 + hydrogen atom ([H]) | 357.1 |
| C-H | [CH2][Si](C)(CN(C)C)c1nnns1 + hydrogen atom ([H]) | 423.7 |